Deprotonation enthalpies of COc1oc(C(C)=O)cc1CO (calculated, gas phase, 298.15 K, ±0.02 eV)

ion formed	atom	deprotonation enthalpy (eV)
COc1oc(C(C)=O)cc1C[O-]	O	15.644
[CH2-]C(=O)c1cc(CO)c(OC)o1	C	15.654